Calculated positions (Å) and forces (eV/Å, ±0.009), distorted molecules. Atoms in the order of the SMILES, hydrogens last

C#CC[C@H](F)C(=C)C:

Energy above the relaxed shape: 5.989 eV

atom,x (Å),y (Å),z (Å),Fx (eV/Å),Fy (eV/Å),Fz (eV/Å)
C1,2.457,0.791,1.573,-7.043,-8.351,-2.151
C2,1.678,-0.239,1.175,6.142,8.487,2.590
C3,0.659,-1.162,0.891,-1.591,-1.331,4.453
C4,-0.701,-0.525,0.972,0.522,-3.788,-12.655
F5,-1.758,-1.783,0.430,2.134,2.731,2.346
C6,-0.796,0.389,-0.643,-1.613,2.314,7.595
C7,-1.208,1.683,-0.278,1.695,-4.052,-4.498
C8,-0.425,-0.346,-1.842,-10.349,0.436,2.384
H9,3.242,1.344,1.281,2.399,1.935,-0.425
H10,0.630,-1.730,1.913,0.453,-0.563,-2.106
H11,0.964,-1.658,0.008,-0.493,-1.168,-0.625
H12,-0.810,0.035,1.755,-2.009,2.610,4.716
H13,-1.294,2.363,-1.100,-0.200,0.790,-0.040
H14,-1.410,1.937,0.691,-0.480,0.627,2.063
H15,-0.673,0.279,-2.578,-0.658,2.367,-3.360
H16,-1.174,-1.152,-1.889,1.088,-0.383,-0.118
H17,0.471,-0.494,-1.825,10.002,-2.663,-0.171

Bond to hydrogen, length, relaxed length, force on H away from its neighbour:
C1–H9 1.004 1.062 3.066
C3–H10 1.170 1.089 -1.578
C3–H11 1.058 1.090 0.927
C4–H12 0.969 1.090 5.546
C7–H13 1.070 1.081 0.549
C7–H14 1.022 1.081 2.207
C8–H15 0.997 1.089 4.128
C8–H16 1.101 1.090 -0.455
C8–H17 0.908 1.091 10.297

C#CC[C@H](NOc1ccccc1)C(=O)O:

Energy above the relaxed shape: 0.720 eV

atom,x (Å),y (Å),z (Å),Fx (eV/Å),Fy (eV/Å),Fz (eV/Å)
C1,0.880,-2.759,-3.276,-2.358,-0.186,5.034
C2,0.337,-2.822,-2.135,2.477,0.402,-5.372
C3,-0.370,-2.776,-0.890,-0.879,-1.242,1.117
C4,-1.303,-1.568,-0.812,0.710,0.209,0.957
N5,-0.655,-0.277,-0.957,1.241,0.395,-1.701
O6,0.448,-0.279,-0.041,0.176,-0.275,0.535
C7,0.679,0.936,0.544,-1.321,2.089,-0.847
C8,0.091,2.166,0.074,0.192,-3.986,-1.058
C9,0.398,3.308,0.695,-0.042,3.420,0.636
C10,1.257,3.365,1.764,1.187,-1.546,1.667
C11,1.830,2.117,2.252,-0.187,3.940,0.381
C12,1.525,0.962,1.639,-0.671,-0.669,-1.225
C13,-2.119,-1.542,0.481,0.247,-2.601,0.858
O14,-2.369,-2.603,1.061,0.071,2.548,-0.915
O15,-2.500,-0.336,0.889,-0.709,-1.023,0.934
H16,1.394,-2.715,-4.189,0.261,-0.042,-0.502
H17,-0.999,-3.706,-0.777,0.629,0.953,-0.021
H18,0.342,-2.770,-0.056,-0.235,0.039,-0.119
H19,-2.002,-1.637,-1.605,-0.761,0.052,-0.971
H20,-0.129,-0.264,-1.876,-1.085,-0.070,1.028
H21,-0.523,2.151,-0.815,-0.070,-0.023,0.169
H22,-0.044,4.263,0.341,0.307,-0.816,0.180
H23,1.474,4.305,2.283,-0.061,-0.479,-0.333
H24,2.508,2.169,3.108,-0.283,-0.205,-0.359
H25,1.939,0.061,1.938,0.710,-1.575,0.660
H26,-2.063,0.314,0.353,0.454,0.692,-0.729

Bond to hydrogen, length, relaxed length, force on H away from its neighbour:
C1–H16 1.049 1.062 0.563
C3–H17 1.128 1.088 -1.138
C3–H18 1.097 1.088 -0.243
C4–H19 1.059 1.094 1.226
N5–H20 1.059 1.019 -1.432
C8–H21 1.081 1.077 -0.099
C9–H22 1.110 1.081 -0.881
C10–H23 1.095 1.081 -0.581
C11–H24 1.093 1.081 -0.466
C12–H25 1.036 1.082 1.845
O15–H26 0.949 0.970 1.095

FBCc1ccco1:

Energy above the relaxed shape: 4.692 eV

atom,x (Å),y (Å),z (Å),Fx (eV/Å),Fy (eV/Å),Fz (eV/Å)
F1,-1.176,-2.167,0.898,-6.745,2.300,1.814
B2,0.001,-2.220,0.634,6.033,-4.035,-3.272
C3,0.992,-1.364,-0.177,-2.344,4.638,3.894
C4,0.105,0.075,-0.186,5.927,-4.688,4.710
C5,-0.032,0.907,-1.079,-4.034,7.761,-6.299
C6,-0.654,2.298,-0.433,2.294,-4.629,-8.212
C7,-0.414,2.034,0.724,0.785,-2.107,9.866
O8,0.164,0.824,0.950,-0.725,-1.656,3.509
H9,0.328,-3.347,0.669,0.957,-0.959,0.872
H10,1.169,-1.578,-1.204,0.647,-0.620,-0.348
H11,1.855,-1.291,0.654,-1.232,0.254,-2.523
H12,0.046,0.821,-2.102,0.020,-0.427,-1.996
H13,-1.112,3.032,-0.896,-1.942,3.279,-2.146
H14,-0.806,2.372,1.664,0.361,0.890,0.131

Bond to hydrogen, length, relaxed length, force on H away from its neighbour:
B2–H9 1.174 1.193 1.213
C3–H10 1.064 1.095 0.568
C3–H11 1.200 1.095 -2.617
C5–H12 1.030 1.075 2.020
C6–H13 0.981 1.076 4.372
C7–H14 1.073 1.073 0.263